# Electron affinities of radicals, calculated (isolated molecules, 298.15 K, machine-learned potential, ±0.5 kcal/mol)

radical	anion	electron affinity (kcal/mol)
CSCC(C)(C)[NH]	CSCC(C)(C)[NH-]	26.1
N#C[C](O)C(O)C=O	N#C[C-](O)C(O)C=O	40.2
C=C[C]1CC(O)OC1=O	C=C[C-]1CC(O)OC1=O	46.9
N#CC(O)[C](O)C=O	N#CC(O)[C-](O)C=O	55.0
O=[N+]([O-])CCCC[S]	O=[N+]([O-])CCCC[S-]	56.5
[O]c1cccc(Br)c1	[O-]c1cccc(Br)c1	61.6
CC[CH]C(=O)C(=O)O	CC[CH-]C(=O)C(=O)O	63.3
B[CH]C(=O)OC	B[CH-]C(=O)OC	67.1
N#CC(O)C([O])C=O	N#CC(O)C([O-])C=O	85.2
N#CC([O])C(O)C=O	N#CC([O-])C(O)C=O	86.0
NC(=O)[N]C(=O)O	NC(=O)[N-]C(=O)O	90.0
[NH]C(=O)NC(=O)O	[NH-]C(=O)NC(=O)O	91.0
NC(=O)NC([O])=O	NC(=O)NC(=O)[O-]	98.5